Calculated positions (Å) and forces (kJ/mol/Å, ±0.9), a distorted molecule. Atoms in the order of the SMILES, hydrogens last

C=C(/C=C/CC)CO

Energy above the relaxed shape: 29.1 kJ/mol

Positions:
C1 0.427 -2.282 1.431
C2 0.745 -1.187 0.748
C3 -0.223 -0.222 0.255
C4 0.052 0.863 -0.452
C5 -0.979 1.867 -0.926
C6 -2.416 1.562 -0.557
C7 2.233 -0.885 0.459
O8 2.544 -0.929 -0.957
H9 -0.637 -2.443 1.660
H10 1.184 -2.942 1.785
H11 -1.263 -0.434 0.548
H12 1.031 1.094 -0.711
H13 -0.744 2.879 -0.490
H14 -0.908 1.966 -1.984
H15 -2.748 0.588 -0.955
H16 -2.574 1.513 0.538
H17 -3.086 2.288 -0.927
H18 2.508 0.040 0.801
H19 2.846 -1.593 1.000
H20 2.195 -1.767 -1.290

Forces:
C1 -130.9 30.4 10.7
C2 180.8 85.1 -61.1
C3 -107.3 -78.1 74.6
C4 -169.8 79.1 -7.0
C5 4.0 55.6 146.7
C6 13.4 -148.7 85.8
C7 -131.6 -252.6 -126.9
O8 -28.1 -21.2 65.0
H9 62.3 -27.5 -0.8
H10 22.2 -46.6 24.7
H11 42.1 10.5 -26.0
H12 160.9 21.0 -45.6
H13 7.4 -83.8 -45.1
H14 18.9 13.8 -88.9
H15 19.4 32.7 8.9
H16 21.8 5.4 -46.7
H17 -62.2 90.6 -48.8
H18 47.3 239.9 57.0
H19 14.8 -40.4 8.2
H20 14.7 34.8 15.0

Bond to hydrogen, length, relaxed length, force on H away from its neighbour:
C1–H9 1.100 1.082 -56.4
C1–H10 1.065 1.081 52.9
C3–H11 1.101 1.085 -48.7
C4–H12 1.039 1.085 167.7
C5–H13 1.127 1.095 -91.2
C5–H14 1.065 1.093 90.9
C6–H15 1.103 1.091 -37.9
C6–H16 1.107 1.090 -49.5
C6–H17 1.055 1.088 119.0
C7–H18 1.024 1.089 248.5
C7–H19 1.082 1.092 38.9
O8–H20 0.967 0.959 -40.6